# Calculated reaction energies (isolated molecules, 298.15 K, machine-learned potential, ±0.6 kcal/mol)

reaction	type	ΔH (kcal/mol)
NC(=O)CC(=O)OCS + ClCl → NC(=O)CC(=O)OC(S)Cl + Cl	chlorination of a saturated carbon	-24.6
NC(=O)CC(=O)OCS + C → CCC(=O)OCS + NC=O	exchange of groups with methane	7.9
NC(=O)CC(=O)OCS + O → N + O=C(O)CC(=O)OCS	hydrolysis of the C(=O)-N bond	3.9
NC(=O)CC(=O)OCS + C → CCC(N)=O + O=COCS	exchange of groups with methane	9.8
NC(=O)COC(=O)CS + ClCl → NC(=O)C(Cl)OC(=O)CS + Cl	chlorination of a saturated carbon	-24.7
NC(=O)COC(=O)CS + C → CCOC(=O)CS + NC=O	exchange of groups with methane	7.4
NC(=O)COC(=O)CS + ClCl → NC(=O)COC(=O)C(S)Cl + Cl	chlorination of a saturated carbon	-23.9
NC(=O)COC(=O)CS + O → NC(=O)CO + O=C(O)CS	hydrolysis of the C(=O)-O bond	3.2
NCC(=O)OCBr + N → NCOC(=O)CN + Br	exchange of bromine for amino	-2.4
NCC(=O)OCBr + ClCl → NC(Cl)C(=O)OCBr + Cl	chlorination of a saturated carbon	-30.3
NCC(=O)OCBr + ClCl → NCC(=O)OC(Cl)Br + Cl	chlorination of a saturated carbon	-24.8
NCC(=O)OCBr + O → NCC(=O)O + OCBr	hydrolysis of the C(=O)-O bond	0.7
NCC(=O)OCC(=O)O + C → CCOC(=O)CN + O=CO	exchange of groups with methane	5.9
NCC(=O)OCC(=O)O + C → CC(=O)O + COC(=O)CN	exchange of groups with methane	1.4
NCC(=O)OCC(=O)O + O → NCC(=O)O + O=C(O)CO	hydrolysis of the C(=O)-O bond	1.4
NCC(=O)OCC(=O)O + ClCl → NCC(=O)OC(Cl)C(=O)O + Cl	chlorination of a saturated carbon	-24.2
NCC(=O)OCCO + C → CCN + O=COCCO	exchange of groups with methane	10.0
NCC(=O)OCCO + C → CCOC(=O)CN + CO	exchange of groups with methane	5.6
NCC(=O)OCCO + ClCl → NCC(=O)OC(Cl)CO + Cl	chlorination of a saturated carbon	-30.1
NCC(=O)OCCO → NCC(=O)OCC=O + [H][H]	loss of hydrogen from the alcohol	19.9
NCC(=O)OCCl + C → CCN + O=COCCl	exchange of groups with methane	10.2
NCC(=O)OCCl + O → NCC(=O)O + OCCl	hydrolysis of the C(=O)-O bond	-1.0
NCC(=O)OCCl + C → CC(=O)OCCl + CN	exchange of groups with methane	4.2
NCC(=O)OCCl + ClCl → NCC(=O)OC(Cl)Cl + Cl	chlorination of a saturated carbon	-26.9
NCC(=O)OCF + C → CCN + O=COCF	exchange of groups with methane	10.4
NCC(=O)OCF + ClCl → NCC(=O)OC(F)Cl + Cl	chlorination of a saturated carbon	-28.5
NCC(=O)OCF + C → CC(=O)OCF + CN	exchange of groups with methane	4.2
NCC(=O)OCF + O → NCC(=O)O + OCF	hydrolysis of the C(=O)-O bond	-0.2
NCC(=O)OCS + C → CC(=O)OCS + CN	exchange of groups with methane	4.3
NCC(=O)OCS + O → NCC(=O)O + OCS	hydrolysis of the C(=O)-O bond	3.1
NCC(=O)OCS + ClCl → NCC(=O)OC(S)Cl + Cl	chlorination of a saturated carbon	-25.3
NCC(=O)OCS + C → CCN + O=COCS	exchange of groups with methane	10.1